Conformers, calculated (gas phase, atoms numbered as in the SMILES, hydrogens last, from a machine-learned potential, ±0.4 kJ/mol):

CP(C)c1ccc(CO[C@@H]2OCC[C@@]2(C#N)NN)cn1:

| conformer | shape | relative energy (kJ/mol) |
| --- | --- | --- |
| 1 | C1-P2-C4-C5 135°; C6-C7-C8-O9 37°; C7-C8-O9-C10 -170°; C8-O9-C10-O11 -68°; C13-C14-N17-N18 -176° | 0.0 |
| 2 | C1-P2-C4-C5 59°; C6-C7-C8-O9 -125°; C7-C8-O9-C10 88°; C8-O9-C10-O11 -49°; C13-C14-N17-N18 -69° | 5.4 |
| 3 | C1-P2-C4-C5 127°; C6-C7-C8-O9 32°; C7-C8-O9-C10 -170°; C8-O9-C10-O11 -72°; C13-C14-N17-N18 169° | 6.3 |
| 4 | C1-P2-C4-C5 133°; C6-C7-C8-O9 139°; C7-C8-O9-C10 -70°; C8-O9-C10-O11 -75°; C13-C14-N17-N18 169° | 7.3 |
| 5 | C1-P2-C4-C5 -28°; C6-C7-C8-O9 36°; C7-C8-O9-C10 -172°; C8-O9-C10-O11 -74°; C13-C14-N17-N18 169° | 7.4 |

CP(C)c1ccc(F)c(F)c1Oc1nnno1:

| conformer | shape | relative energy (kJ/mol) |
| --- | --- | --- |
| 1 | C1-P2-C4-C5 -57°; C9-C11-O12-C13 112°; C11-O12-C13-N14 -5° | 0.0 |
| 2 | C1-P2-C4-C5 8°; C9-C11-O12-C13 76°; C11-O12-C13-N14 1° | 0.3 |
| 3 | C1-P2-C4-C5 135°; C9-C11-O12-C13 -73°; C11-O12-C13-N14 -5° | 3.2 |
| 4 | C1-P2-C4-C5 124°; C9-C11-O12-C13 70°; C11-O12-C13-N14 -177° | 8.9 |

CP(C)c1ccc(N(/C=N/O)S(=O)(=O)[C@@H]2CCCN[C@H]2Cl)nn1:

| conformer | shape | relative energy (kJ/mol) |
| --- | --- | --- |
| 1 | C1-P2-C4-C5 -129°; C6-C7-N8-C9 59°; C7-N8-C9-N10 15°; C9-N10-O11-H33 -179°; C7-N8-S12-O13 142°; S12 on C15 axial; Cl21 on C20 axial | 0.0 |
| 2 | C1-P2-C4-C5 -169°; C6-C7-N8-C9 -52°; C7-N8-C9-N10 -5°; C9-N10-O11-H33 177°; C7-N8-S12-O13 -37°; S12 on C15 equatorial; Cl21 on C20 equatorial | 14.2 |
| 3 | C1-P2-C4-C5 -172°; C6-C7-N8-C9 -61°; C7-N8-C9-N10 -14°; C9-N10-O11-H33 179°; C7-N8-S12-O13 -13°; S12 on C15 axial; Cl21 on C20 axial; hydrogen bond N19-H···N22 2.08 Å | 14.3 |
| 4 | C1-P2-C4-C5 -167°; C6-C7-N8-C9 62°; C7-N8-C9-N10 5°; C9-N10-O11-H33 -179°; C7-N8-S12-O13 40°; S12 on C15 equatorial; Cl21 on C20 equatorial | 19.4 |
| 5 | C1-P2-C4-C5 146°; C6-C7-N8-C9 58°; C7-N8-C9-N10 9°; C9-N10-O11-H33 -177°; C7-N8-S12-O13 31°; S12 on C15 equatorial; Cl21 on C20 equatorial | 21.0 |

CP(C)c1ccc(N(/C=N\O)S(=O)(=O)[C@@H]2CCCN[C@@H]2Cl)nn1:

| conformer | shape | relative energy (kJ/mol) |
| --- | --- | --- |
| 1 | C1-P2-C4-C5 -67°; C6-C7-N8-C9 -37°; C7-N8-C9-N10 -38°; C9-N10-O11-H33 -175°; C7-N8-S12-O13 -34°; S12 on C15 equatorial; Cl21 on C20 axial | 0.0 |
| 2 | C1-P2-C4-C5 179°; C6-C7-N8-C9 -154°; C7-N8-C9-N10 58°; C9-N10-O11-H33 -176°; C7-N8-S12-O13 151°; S12 on C15 equatorial; Cl21 on C20 axial | 17.1 |
| 3 | C1-P2-C4-C5 -171°; C6-C7-N8-C9 42°; C7-N8-C9-N10 36°; C9-N10-O11-H33 176°; C7-N8-S12-O13 29°; S12 on C15 equatorial; Cl21 on C20 axial | 22.3 |
| 4 | C1-P2-C4-C5 172°; C6-C7-N8-C9 -41°; C7-N8-C9-N10 -34°; C9-N10-O11-H33 -175°; C7-N8-S12-O13 -30°; S12 on C15 axial; Cl21 on C20 equatorial | 36.4 |
| 5 | C1-P2-C4-C5 67°; C6-C7-N8-C9 42°; C7-N8-C9-N10 36°; C9-N10-O11-H33 177°; C7-N8-S12-O13 158° | 37.7 |

CP(C)c1ccc(/N=C/[C@@H]2C[C@@H]3[C@H](C[C@@H]3C(=O)O)N2)o1:

| conformer | shape | relative energy (kJ/mol) |
| --- | --- | --- |
| 1 | C1-P2-C4-C5 128°; C6-C7-N8-C9 179°; N8-C9-C10-C11 105°; C14-C15-C16-O17 -6°; C15-C16-O18-H38 179°; hydrogen bond N19-H···N8 2.18 Å | 0.0 |
| 2 | C1-P2-C4-C5 -128°; C6-C7-N8-C9 -178°; N8-C9-C10-C11 -112°; C14-C15-C16-O17 -94°; C15-C16-O18-H38 -179° | 0.5 |
| 3 | C1-P2-C4-C5 130°; C6-C7-N8-C9 -177°; N8-C9-C10-C11 108°; C14-C15-C16-O17 -93°; C15-C16-O18-H38 -179°; hydrogen bond N19-H···N8 2.18 Å | 0.6 |
| 4 | C1-P2-C4-C5 -9°; C6-C7-N8-C9 177°; N8-C9-C10-C11 -118°; C14-C15-C16-O17 -4°; C15-C16-O18-H38 179° | 4.1 |
| 5 | C1-P2-C4-C5 112°; C6-C7-N8-C9 -177°; N8-C9-C10-C11 107°; C14-C15-C16-O17 -3°; C15-C16-O18-H38 179°; hydrogen bond N19-H···N8 2.17 Å | 4.6 |

CP(C)c1ccc(/N=C/[C@@H]2C[C@@H]3[C@H](C[C@H]3C(=O)O)N2)o1:

| conformer | shape | relative energy (kJ/mol) |
| --- | --- | --- |
| 1 | C1-P2-C4-C5 -131°; C6-C7-N8-C9 179°; N8-C9-C10-C11 108°; C14-C15-C16-O17 34°; C15-C16-O18-H38 -178°; hydrogen bond N19-H···N8 2.17 Å | 0.0 |
| 2 | C1-P2-C4-C5 -127°; C6-C7-N8-C9 -178°; N8-C9-C10-C11 -111°; C14-C15-C16-O17 70°; C15-C16-O18-H38 178° | 0.3 |
| 3 | C1-P2-C4-C5 128°; C6-C7-N8-C9 176°; N8-C9-C10-C11 -35°; C14-C15-C16-O17 40°; C15-C16-O18-H38 -178° | 2.9 |
| 4 | C1-P2-C4-C5 113°; C6-C7-N8-C9 -179°; N8-C9-C10-C11 -112°; C14-C15-C16-O17 67°; C15-C16-O18-H38 178° | 6.0 |
| 5 | C1-P2-C4-C5 111°; C6-C7-N8-C9 -176°; N8-C9-C10-C11 -15°; C14-C15-C16-O17 32°; C15-C16-O18-H38 -178° | 7.6 |